Electron affinities of radicals, calculated (gas phase, 298.15 K, from a machine-learned potential, ±3 kJ/mol)

radical: anion; electron affinity (kJ/mol)
[O]N=CC1(Nc2ncc(Cl)cc2OC(F)(F)F)CCCCCS1: [O-]N=CC1(Nc2ncc(Cl)cc2OC(F)(F)F)CCCCCS1; 206.1
ON=CC1([N]c2ncc(Cl)cc2OC(F)(F)F)CCCCCS1: ON=CC1([N-]c2ncc(Cl)cc2OC(F)(F)F)CCCCCS1; 286.0
C=Cc1ccc2c(c1)[N]C=C2F: C=Cc1ccc2c(F)c[n-]c2c1; 246.4
[C]#CC1CCC(CN)CC1OC(C)=O: [C-]#CC1CCC(CN)CC1OC(C)=O; 303.3
C#CC1CCC(C[NH])CC1OC(C)=O: C#CC1CCC(C[NH-])CC1OC(C)=O; 95.2
C#CC1CCC(CN)CC1OC([CH2])=O: C#CC1CCC(CN)CC1OC([CH2-])=O; 193.0
[O]B(O)C[SiH2]OC(F)(F)F: [O-]B(O)C[SiH2]OC(F)(F)F; 331.9
C[CH]C(=O)NC1CC2CSCCC2(N(C)c2cccc(NO)n2)C1: C[CH-]C(=O)NC1CC2CSCCC2(N(C)c2cccc(NO)n2)C1; 203.6
CCC(=O)[N]C1CC2CSCCC2(N(C)c2cccc(NO)n2)C1: CCC(=O)[N-]C1CC2CSCCC2(N(C)c2cccc(NO)n2)C1; 302.5
CCC(=O)NC1CC2CSCCC2(N(C)c2cccc([N]O)n2)C1: CCC(=O)NC1CC2CSCCC2(N(C)c2cccc([N-]O)n2)C1; 245.8
CCC(=O)NC1CC2CSCCC2(N(C)c2cccc(N[O])n2)C1: CCC(=O)NC1CC2CSCCC2(N(C)c2cccc(N[O-])n2)C1; 186.6